**Bonds broken and formed, calculated (isolated molecules, 298.15 K, bond dissociation enthalpies in kcal/mol, ±0.6 kcal/mol)**

O=CN1CCC(c2ccccc2)CC1 + [H][H] -> c1ccccc1 + O=CN1CCCCC1; broken C-C in O=CN1CCC(c2ccccc2)CC1 102.1, H-H in [H][H] 104.1; formed C-H in c1ccccc1 112.6, C-H in O=CN1CCCCC1 99.3; ΔH 206.2 - 211.9 = -5.7 kcal/mol